## Calculated reaction enthalpies from bond strengths (gas phase, 298.15 K, bond dissociation enthalpies in kJ/mol, machine-learned potential, ±1.8 kJ/mol)

C=NCC1CO1 + Br → BrCC1CO1 + C=N; broken C-N in C=NCC1CO1 296.8, Br-H in Br 364.7; formed C-Br in BrCC1CO1 284.8, N-H in C=N 367.5; ΔH 661.5 - 652.3 = 9.2 kJ/mol